Electron affinities of radicals, calculated (isolated molecules, 298.15 K, machine-learned potential, ±0.6 kcal/mol)

radical,anion,electron affinity (kcal/mol)
COc1cc(C([NH])=O)nc(N(C)C)c1,COc1cc(C([NH-])=O)nc(N(C)C)c1,66.2